Vibrations, computed (gas phase, harmonic)

O=C(O)[C@@H]1O[C@H]2[C@@H](CCN2CCl)C[C@H]1C(F)F, C10H14ClF2NO3

Vibrational wavenumbers, cm⁻¹: 31, 41, 54, 62, 90, 114, 147, 155, 178, 194, 236, 240, 302, 338, 352, 376, 433, 452, 470, 519, 548, 559, 571, 600, 620, 641, 660, 742, 771, 830, 868, 901, 919, 931, 956, 994, 1008, 1032, 1054, 1090, 1116, 1126, 1145, 1147, 1160, 1167, 1170, 1193, 1205, 1222, 1241, 1282, 1289, 1296, 1313, 1316, 1325, 1330, 1342, 1370, 1375, 1397, 1406, 1410, 1424, 1432, 1437, 1449, 1497, 1502, 1508, 1527, 1814, 2914, 3004, 3030, 3045, 3048, 3057, 3071, 3092, 3113, 3119, 3124, 3147, 3196, 3768
Zero-point energy: 650 kJ/mol
Entropy at 298.15 K (vibrations below 60 cm^-1 counted as 60): 535.4 J/(mol K)
Rotational constants (GHz): 0.621, 0.267, 0.220

O=C(O)[C@@H]1OC[C@@H](O)[C@H]2CCC[C@H]21, C9H14O4

Vibrational wavenumbers, cm⁻¹: 51, 69, 109, 137, 191, 228, 239, 288, 291, 322, 363, 386, 434, 531, 565, 586, 619, 653, 670, 689, 738, 814, 835, 898, 912, 935, 961, 972, 993, 1040, 1044, 1054, 1066, 1100, 1130, 1144, 1179, 1203, 1229, 1242, 1251, 1259, 1269, 1280, 1295, 1313, 1322, 1336, 1354, 1357, 1366, 1390, 1400, 1408, 1424, 1434, 1498, 1501, 1511, 1528, 1842, 3003, 3020, 3037, 3046, 3053, 3065, 3068, 3073, 3094, 3118, 3132, 3137, 3701, 3824
Zero-point energy: 608 kJ/mol
Entropy at 298.15 K (vibrations below 60 cm^-1 counted as 60): 443.4 J/(mol K)
Rotational constants (GHz): 1.226, 0.691, 0.489

O=C(O)[C@@H]1OC[C@H](O)[C@@H]2CCC[C@@H]21, C9H14O4

Vibrational wavenumbers, cm⁻¹: 50, 83, 104, 137, 173, 213, 232, 278, 312, 368, 400, 433, 441, 500, 575, 606, 659, 676, 710, 770, 771, 784, 818, 871, 904, 908, 920, 952, 984, 1007, 1030, 1050, 1080, 1102, 1119, 1143, 1156, 1195, 1236, 1237, 1245, 1254, 1276, 1286, 1293, 1314, 1330, 1341, 1343, 1361, 1370, 1384, 1394, 1404, 1414, 1431, 1489, 1497, 1504, 1526, 1848, 3003, 3017, 3034, 3040, 3056, 3065, 3071, 3074, 3102, 3110, 3128, 3129, 3708, 3815
Zero-point energy: 608 kJ/mol
Entropy at 298.15 K (vibrations below 60 cm^-1 counted as 60): 440.0 J/(mol K)
Rotational constants (GHz): 1.284, 0.698, 0.550

O=C(O)[C@@H]1OC[C@H](O)[C@@H]2CCC[C@H]21, C9H14O4

Vibrational wavenumbers, cm⁻¹: 44, 75, 87, 142, 157, 198, 222, 301, 337, 353, 363, 398, 431, 495, 542, 595, 622, 656, 684, 733, 768, 790, 845, 886, 916, 928, 944, 962, 984, 1014, 1031, 1046, 1112, 1119, 1124, 1151, 1180, 1193, 1196, 1238, 1249, 1265, 1270, 1281, 1295, 1321, 1329, 1337, 1340, 1356, 1372, 1390, 1402, 1405, 1422, 1428, 1496, 1496, 1505, 1524, 1846, 2984, 2997, 3012, 3020, 3052, 3060, 3071, 3073, 3101, 3119, 3129, 3137, 3701, 3814
Zero-point energy: 607 kJ/mol
Entropy at 298.15 K (vibrations below 60 cm^-1 counted as 60): 445.8 J/(mol K)
Rotational constants (GHz): 1.097, 0.736, 0.494

O=C(O)[C@@H]1OC[C@@H]2CC[C@@H]21, C7H10O3

Vibrational wavenumbers, cm⁻¹: 43, 69, 146, 180, 283, 364, 380, 465, 581, 628, 693, 695, 727, 746, 782, 854, 872, 888, 943, 976, 982, 1003, 1018, 1079, 1098, 1135, 1152, 1188, 1227, 1239, 1254, 1265, 1277, 1284, 1316, 1333, 1343, 1353, 1384, 1414, 1481, 1502, 1516, 1849, 3023, 3036, 3065, 3076, 3111, 3119, 3124, 3130, 3142, 3693
Zero-point energy: 440 kJ/mol
Entropy at 298.15 K (vibrations below 60 cm^-1 counted as 60): 384.7 J/(mol K)
Rotational constants (GHz): 2.364, 1.161, 0.998

O=C(O)[C@@H]1OC[C@@H]2CC[C@H]21, C7H10O3

Vibrational wavenumbers, cm⁻¹: 59, 110, 150, 242, 283, 332, 402, 460, 482, 608, 646, 659, 734, 756, 828, 844, 898, 911, 930, 946, 973, 991, 1054, 1081, 1131, 1157, 1180, 1196, 1214, 1231, 1246, 1252, 1262, 1275, 1306, 1334, 1346, 1413, 1422, 1438, 1491, 1508, 1529, 1848, 3016, 3033, 3054, 3078, 3079, 3084, 3132, 3145, 3157, 3643
Zero-point energy: 440 kJ/mol
Entropy at 298.15 K (vibrations below 60 cm^-1 counted as 60): 381.0 J/(mol K)
Rotational constants (GHz): 2.436, 1.050, 0.800